**Isomers, calculated (isolated molecules, 298.15 K)**

C14H21N3O (±0.012 eV):

isomer                                 relative enthalpy (eV)
NCc1ccccc1C(=O)N[C@@H]1CC[C@@H](CN)C1  0.000
NCc1ccccc1C(=O)N[C@@H]1CC[C@H](CN)C1   0.042

C8H12O4S (±0.02 eV):

isomer                             relative enthalpy (eV)
CC(=O)CCC(=O)/C=C/S(C)(=O)=O       0.000
CC(=O)C/C=C\[C@@H](C=O)S(C)(=O)=O  0.198
CC(=O)C[C@@H](C=O)/C=C/S(C)(=O)=O  0.264
CC(=O)C/C=C\C(=O)OC[S@@](C)=O      0.265
C=C(C)COC(=O)/C=C/S(C)(=O)=O       0.357
C=CO[C@@H](/C=C/[S@](C)=O)CC(=O)O  0.738
C=CO[C@@H](/C=C\CC(=O)O)[S@](C)=O  0.780
CC#CCC(=O)C[C@@H](O)S(C)(=O)=O     0.941

C13H20ClF2NO (±0.03 eV):

isomer                                                      relative enthalpy (eV)
CC(=O)N[C@@H]1C[C@H](C(F)F)[C@@H](Cl)[C@@H]2CCCC[C@@H]21    0.000
C[C@@]12CCC[C@@H]1C[C@@H]1[C@H](C2)N[C@@H](Cl)O[C@H]1C(F)F  1.075